# Electron affinities of radicals, calculated (gas phase, 298.15 K, ±3 kJ/mol)

radical,anion,electron affinity (kJ/mol)
N#C[CH]SSCC(F)(F)F,N#C[CH-]SSCC(F)(F)F,266
[CH2]S(=O)(=O)c1cc2cccc(C(=O)O)c2[nH]1,[CH2-]S(=O)(=O)c1cc2cccc(C(=O)O)c2[nH]1,254
CS(=O)(=O)c1cc2cccc(C([O])=O)c2[nH]1,CS(=O)(=O)c1cc2cccc(C(=O)[O-])c2[nH]1,409
CS(=O)(=O)C1=Cc2cccc(C(=O)O)c2[N]1,CS(=O)(=O)c1cc2cccc(C(=O)O)c2[n-]1,396